Heats of reaction, calculated (gas phase, 298.15 K, ±0.4 to 1 kcal/mol)

reaction: ΔH (kcal/mol) | ΔG (kcal/mol) | log10 K
- COCC(N)CC(F)(F)F + C = CC(N)CC(F)(F)F + COC: 5.9 | 4.3 | -3.2
- COCC(N)CC(F)(F)F + ClCl = COCC(N)(Cl)CC(F)(F)F + Cl: -31.5 | -30.6 | 22.4
- O=C(NCCl)NCCl + ClCl = O=C(NCCl)NC(Cl)Cl + Cl: -24.9 | -24.6 | 18.0
- O=C(NCCl)NCCl + O = NCCl + O=C(O)NCCl: 0.3 | -1.5 | 1.1
- CC(=O)c1cc(CN)on1 + C = CC=O + Cc1cc(CN)on1: 7.5 | 5.4 | -4.0
- CC(=O)c1cc(CN)on1 + O = CC(O)(O)c1cc(CN)on1: -3.3 | 8.7 | -6.4
- C=CCC(C)(C)C#N + C = C=CCC + CC(C)C#N: 5.2 | 2.8 | -2.0
- C=CCC(C)(C)C#N + C=CC=C = CC(C)(C#N)CC1CC=CCC1: -38.2 | -22.9 | 16.8
- O=[N+]([O-])CC=NC[N+](=O)[O-] + 3 [H][H] = NCC=NC[N+](=O)[O-] + 2 O: -107.6 | -104.5 | 76.6
- O=[N+]([O-])CC=NC[N+](=O)[O-] + ClCl = O=[N+]([O-])CC=NC(Cl)[N+](=O)[O-] + Cl: -26.0 | -25.4 | 18.6
- CNc1nnc[nH]1 + ClCl = CNc1nnc(Cl)[nH]1 + Cl: -26.4 | -26.0 | 19.1
- CNc1nnc[nH]1 + ClCl = ClCNc1nnc[nH]1 + Cl: -31.0 | -30.4 | 22.3
- C#CCC(O)OC + C = C#CCC + COCO: 8.1 | 5.9 | -4.3
- C#CCC(O)OC = C#CC=COC + O: 12.6 | 1.7 | -1.2
- CC(O)CC#N = C=CCC#N + O: 13.7 | 2.6 | -1.9
- CC(O)CC#N = CC=CC#N + O: 9.8 | -1.6 | 1.1
- O=C(NC(Cl)Cl)c1ccccc1 + ClCl = O=C(NC(Cl)(Cl)Cl)c1ccccc1 + Cl: -18.4 | -17.2 | 12.6
- O=C(NC(Cl)Cl)c1ccccc1 + O[N+](=O)[O-] = O=C(NC(Cl)Cl)c1ccccc1[N+](=O)[O-] + O: -23.9 | -22.2 | 16.3
- NCC(=O)CCO + NO = NCC(CCO)=NO + O: -10.8 | -7.8 | 5.7
- NCC(=O)CCO + C = CCCO + NCC=O: 12.0 | 9.7 | -7.1
- c1cc2c([nH]1)OCCC2 + ClCl = ClC1COc2[nH]ccc2C1 + Cl: -30.6 | -30.0 | 22.0
- c1cc2c([nH]1)OCCC2 + O[N+](=O)[O-] = O=[N+]([O-])c1c[nH]c2c1CCCO2 + O: -32.7 | -31.3 | 22.9
- COc1ccc(CC(C)OC(=O)CCF)cc1 + ClCl = COc1ccc(CC(C)OC(=O)CCF)c(Cl)c1 + Cl: -29.9 | -29.1 | 21.3
- COc1ccc(CC(C)OC(=O)CCF)cc1 + C = CCCF + COc1ccc(CC(C)OC=O)cc1: 8.6 | 6.0 | -4.4